**Proton affinities, calculated (gas phase, 298.15 K, ±0.02 eV)**

CS(=O)(=O)N1CCN(C(F)(F)F)CC1:

ion formed: atom, proton affinity (eV)
- CS(=O)(=O)N1CC[NH+](C(F)(F)F)CC1: N, 8.887
- CS(=O)(=[OH+])N1CCN(C(F)(F)F)CC1: O, 8.333

CS(=O)(=O)N1CCN(F)CC1:

- CS(=O)(=O)N1CC[NH+](F)CC1: N, 8.960